Relaxed molecules: computed positions (Å); atoms in the order of the SMILES, hydrogens last

atom x y z
O1 -0.28 -0.54 -2.45
C2 -0.44 0.03 -1.23
C3 0.45 0.03 -0.24
C4 0.16 0.67 1.08
S5 0.17 -0.52 2.46
H6 0.59 -0.94 -2.50
H7 -1.42 0.49 -1.13
H8 1.41 -0.46 -0.36
H9 -0.80 1.19 1.06
H10 0.92 1.39 1.35
H11 -0.76 -1.34 1.95

Bonds of each atom but hydrogen, with their lengths:
O1: C2 1.36, H6 0.96
C2: O1 1.36, C3 1.33, H7 1.09
C3: C2 1.33, C4 1.50, H8 1.08
C4: C3 1.50, S5 1.82, H9 1.09, H10 1.08
S5: C4 1.82, H11 1.34

Double bond: C2=C3

SMILES: O/C=C/CS


atom x y z
C1 -1.15 0.63 -1.89
O2 -0.36 0.76 -0.72
C3 -0.23 -0.41 0.07
O4 -1.47 -0.96 0.40
C5 0.54 -1.50 -0.68
C6 1.80 -0.96 -1.30
O7 2.89 -1.09 -0.79
C8 0.54 0.06 1.30
C9 -0.24 1.10 2.05
O10 -1.43 1.07 2.25
O11 0.54 2.09 2.52
H12 -0.63 0.04 -2.65
H13 -1.31 1.63 -2.26
H14 -2.11 0.16 -1.67
H15 -1.86 -0.37 1.06
H16 -0.12 -1.90 -1.45
H17 0.78 -2.30 0.02
H18 1.68 -0.41 -2.25
H19 0.68 -0.79 1.97
H20 1.51 0.45 1.02
H21 -0.05 2.69 3.00

Bonds of each atom but hydrogen, with their lengths:
C1: O2 1.42, H12 1.09, H13 1.08, H14 1.09
O2: C1 1.42, C3 1.42
C3: O2 1.42, O4 1.40, C5 1.53, C8 1.53
O4: C3 1.40, H15 0.97
C5: C3 1.53, C6 1.50, H16 1.09, H17 1.09
C6: C5 1.50, O7 1.21, H18 1.10
O7: C6 1.21
C8: C3 1.53, C9 1.50, H19 1.09, H20 1.08
C9: C8 1.50, O10 1.21, O11 1.35
O10: C9 1.21
O11: C9 1.35, H21 0.97

Double bonds: C6=O7, C9=O10

SMILES: CO[C@@](O)(CC=O)CC(=O)O


atom x y z
N1 -0.69 0.04 -1.15
C2 -0.09 -0.74 -0.11
N3 -0.52 -0.47 1.27
C4 0.82 -0.05 0.83
S5 1.27 1.66 0.63
H6 -1.59 -0.35 -1.41
H7 -0.11 0.02 -1.98
H8 0.08 -1.79 -0.30
H9 -1.12 0.35 1.25
H10 1.63 -0.61 1.27
H11 0.34 1.93 -0.29

Bonds of each atom but hydrogen, with their lengths:
N1: C2 1.43, H6 1.01, H7 1.01
C2: N1 1.43, N3 1.47, C4 1.48, H8 1.08
N3: C2 1.47, C4 1.47, H9 1.02
C4: C2 1.48, N3 1.47, S5 1.78, H10 1.08
S5: C4 1.78, H11 1.34

SMILES: N[C@@H]1N[C@@H]1S


atom x y z
C1 0.70 0.13 3.14
C2 0.57 0.35 1.96
C3 0.39 0.59 0.54
C4 -1.10 0.60 0.08
C5 -1.19 -0.41 -1.08
C6 0.23 -0.53 -1.59
Br7 0.67 1.01 -2.73
C8 1.07 -0.50 -0.33
H9 0.82 -0.05 4.18
H10 0.84 1.55 0.29
H11 -1.76 0.33 0.90
H12 -1.37 1.60 -0.25
H13 -1.48 -1.39 -0.70
H14 -1.90 -0.12 -1.84
H15 0.41 -1.39 -2.23
H16 0.97 -1.47 0.16
H17 2.12 -0.30 -0.50

Bonds of each atom but hydrogen, with their lengths:
C1: C2 1.21, H9 1.06
C2: C1 1.21, C3 1.45
C3: C2 1.45, C4 1.56, C8 1.55, H10 1.09
C4: C3 1.56, C5 1.54, H11 1.09, H12 1.09
C5: C4 1.54, C6 1.51, H13 1.09, H14 1.08
C6: C5 1.51, Br7 1.97, C8 1.51, H15 1.09
Br7: C6 1.97
C8: C3 1.55, C6 1.51, H16 1.09, H17 1.08

Triple bond: C1#C2

SMILES: C#C[C@@H]1CC[C@@H](Br)C1


atom x y z
O1 2.04 -1.70 0.14
C2 0.87 -1.47 0.42
C3 -0.27 -1.52 -0.47
C4 -0.24 -1.79 -1.80
O5 -1.43 -1.78 -2.43
B6 0.99 -2.11 -2.76
O7 0.59 -2.29 -4.05
O8 2.27 -2.20 -2.39
C9 0.57 -1.15 1.88
O10 -0.60 -0.41 2.11
C11 -0.60 0.90 1.71
C12 -1.78 1.60 1.94
C13 -1.88 2.93 1.57
C14 -0.80 3.58 0.97
C15 0.37 2.87 0.74
C16 0.49 1.53 1.11
H17 -1.24 -1.31 -0.02
H18 -1.27 -1.97 -3.36
H19 1.33 -2.48 -4.64
H20 2.37 -2.05 -1.43
H21 0.43 -2.09 2.40
H22 1.45 -0.65 2.31
H23 -2.61 1.08 2.41
H24 -2.80 3.47 1.76
H25 -0.88 4.62 0.68
H26 1.21 3.36 0.27
H27 1.41 1.01 0.92

Bonds of each atom but hydrogen, with their lengths:
O1: C2 1.22
C2: O1 1.22, C3 1.45, C9 1.52
C3: C2 1.45, C4 1.36, H17 1.09
C4: C3 1.36, O5 1.35, B6 1.59
O5: C4 1.35, H18 0.96
B6: C4 1.59, O7 1.36, O8 1.34
O7: B6 1.36, H19 0.97
O8: B6 1.34, H20 0.98
C9: C2 1.52, O10 1.40, H21 1.08, H22 1.10
O10: C9 1.40, C11 1.37
C11: O10 1.37, C12 1.39, C16 1.39
C12: C11 1.39, C13 1.38, H23 1.09
C13: C12 1.38, C14 1.40, H24 1.08
C14: C13 1.40, C15 1.39, H25 1.08
C15: C14 1.39, C16 1.40, H26 1.08
C16: C11 1.39, C15 1.40, H27 1.07

Double bonds: O1=C2, C3=C4
Aromatic bonds: C11:C12, C11:C16, C12:C13, C13:C14, C14:C15, C15:C16

SMILES: O=C(/C=C(/O)B(O)O)COc1ccccc1


atom x y z
C1 -1.65 -3.11 0.11
S2 -0.25 -2.39 0.90
O3 0.90 -2.53 0.05
O4 -0.23 -2.81 2.26
C5 -0.55 -0.55 0.92
O6 -0.73 0.01 1.96
C7 -0.51 0.12 -0.45
O8 -1.17 -0.38 -1.34
C9 0.27 1.34 -0.59
C10 1.05 1.97 0.36
C11 1.68 3.12 -0.16
C12 1.37 3.33 -1.48
S13 0.32 2.14 -2.11
H14 -2.53 -2.87 0.69
H15 -1.46 -4.18 0.12
H16 -1.72 -2.72 -0.90
H17 1.14 1.62 1.37
H18 2.33 3.76 0.41
H19 1.72 4.13 -2.11

Bonds of each atom but hydrogen, with their lengths:
C1: S2 1.76, H14 1.08, H15 1.09, H16 1.08
S2: C1 1.76, O3 1.44, O4 1.42, C5 1.86
O3: S2 1.44
O4: S2 1.42
C5: S2 1.86, O6 1.19, C7 1.53
O6: C5 1.19
C7: C5 1.53, O8 1.22, C9 1.45
O8: C7 1.22
C9: C7 1.45, C10 1.38, S13 1.72
C10: C9 1.38, C11 1.41, H17 1.07
C11: C10 1.41, C12 1.37, H18 1.08
C12: C11 1.37, S13 1.71, H19 1.08
S13: C9 1.72, C12 1.71

Double bonds: S2=O3, S2=O4, C5=O6, C7=O8
Aromatic bonds: C9:C10, C9:S13, C10:C11, C11:C12, C12:S13

SMILES: CS(=O)(=O)C(=O)C(=O)c1cccs1


atom x y z
F1 3.69 0.52 -0.59
C2 3.59 0.84 0.70
F3 3.70 2.17 0.78
F4 4.62 0.30 1.34
C5 2.32 0.35 1.29
C6 2.06 -0.51 2.31
C7 0.63 -0.60 2.40
C8 0.16 0.22 1.42
O9 -1.08 0.57 1.08
C10 -1.54 0.18 -0.17
C11 -0.89 -0.78 -0.94
C12 -1.44 -1.12 -2.17
C13 -2.61 -0.52 -2.62
C14 -3.24 0.43 -1.83
C15 -2.71 0.79 -0.60
O16 1.17 0.81 0.74
H17 2.79 -1.01 2.92
H18 0.04 -1.18 3.07
H19 0.02 -1.24 -0.59
H20 -0.94 -1.86 -2.78
H21 -3.02 -0.80 -3.58
H22 -4.15 0.91 -2.18
H23 -3.18 1.53 0.02

Bonds of each atom but hydrogen, with their lengths:
F1: C2 1.33
C2: F1 1.33, F3 1.34, F4 1.33, C5 1.48
F3: C2 1.34
F4: C2 1.33
C5: C2 1.48, C6 1.36, O16 1.36
C6: C5 1.36, C7 1.44, H17 1.07
C7: C6 1.44, C8 1.36, H18 1.06
C8: C7 1.36, O9 1.33, O16 1.35
O9: C8 1.33, C10 1.39
C10: O9 1.39, C11 1.39, C15 1.39
C11: C10 1.39, C12 1.39, H19 1.08
C12: C11 1.39, C13 1.39, H20 1.08
C13: C12 1.39, C14 1.39, H21 1.08
C14: C13 1.39, C15 1.39, H22 1.09
C15: C10 1.39, C14 1.39, H23 1.07
O16: C5 1.36, C8 1.35

Aromatic bonds: C5:C6, C5:O16, C6:C7, C7:C8, C8:O16, C10:C11, C10:C15, C11:C12, C12:C13, C13:C14, C14:C15

SMILES: FC(F)(F)c1ccc(Oc2ccccc2)o1


atom x y z
N1 -2.83 0.38 0.42
C2 -2.22 -0.31 1.41
O3 -2.78 -0.80 2.37
C4 -0.72 -0.49 1.27
O5 -0.24 0.23 0.12
C6 1.03 0.00 -0.17
O7 1.79 -0.72 0.41
O8 1.33 0.75 -1.25
C9 2.62 0.56 -1.76
Br10 2.68 -0.96 -2.96
H11 -3.82 0.51 0.49
H12 -2.31 0.77 -0.34
H13 -0.50 -1.55 1.16
H14 -0.23 -0.13 2.17
H15 2.87 1.43 -2.35
H16 3.34 0.35 -0.97

Bonds of each atom but hydrogen, with their lengths:
N1: C2 1.35, H11 1.00, H12 1.00
C2: N1 1.35, O3 1.21, C4 1.52
O3: C2 1.21
C4: C2 1.52, O5 1.44, H13 1.09, H14 1.09
O5: C4 1.44, C6 1.32
C6: O5 1.32, O7 1.20, O8 1.35
O7: C6 1.20
O8: C6 1.35, C9 1.40
C9: O8 1.40, Br10 1.94, H15 1.08, H16 1.09
Br10: C9 1.94

Double bonds: C2=O3, C6=O7

SMILES: NC(=O)COC(=O)OCBr